Calculated conformers of N#C[C@@H](CC1CCC1)C1CC1 (gas phase, atoms numbered as in the SMILES, hydrogens last, ±0.4 kJ/mol):

conformer: shape | energy above the lowest (kJ/mol)
1: C2-C3-C4-C5 -61°; C3-C4-C5-C6 -67°; C2-C3-C9-C10 32° | 0.0
2: C2-C3-C4-C5 -62°; C3-C4-C5-C6 -66°; C2-C3-C9-C10 151° | 0.2
3: C2-C3-C4-C5 -67°; C3-C4-C5-C6 177°; C2-C3-C9-C10 31° | 2.4
4: C2-C3-C4-C5 -172°; C3-C4-C5-C6 170°; C2-C3-C9-C10 145° | 2.7
5: C2-C3-C4-C5 -173°; C3-C4-C5-C6 63°; C2-C3-C9-C10 -42° | 2.7